**Reaction thermochemistry (calculated, gas phase, 298.15 K, ±0.5 to 1.1 kcal/mol)**

| reaction | heat of reaction (kcal/mol) |
| --- | --- |
| CC(C)CC(=O)c1cccc(CO)c1 + hydrogen, [H][H] -> CC(C)CC(O)c1cccc(CO)c1 | -12.2 |
| CC(C)CC(=O)c1cccc(CO)c1 + methylamine, CN -> CN=C(CC(C)C)c1cccc(CO)c1 + water, O | 0.3 |
| CC(C)CC(=O)c1cccc(CO)c1 + chlorine, ClCl -> CC(C)CC(=O)c1cc(CO)ccc1Cl + hydrogen chloride, Cl | -25.4 |
| CC(C)CC(=O)c1cccc(CO)c1 + hydroxylamine, NO -> CC(C)CC(=NO)c1cccc(CO)c1 + water, O | -10.0 |
| CC(C)(C)c1cccc(S(=O)(=O)NC[N+](=O)[O-])c1 + chlorine, ClCl -> CC(C)(CCl)c1cccc(S(=O)(=O)NC[N+](=O)[O-])c1 + hydrogen chloride, Cl | -28.0 |
| CC(C)(C)c1cccc(S(=O)(=O)NC[N+](=O)[O-])c1 + nitric acid, O[N+](=O)[O-] -> CC(C)(C)c1cc([N+](=O)[O-])cc(S(=O)(=O)NC[N+](=O)[O-])c1 + water, O | -28.5 |
| CC(C)(C)c1cccc(S(=O)(=O)NC[N+](=O)[O-])c1 + 3 hydrogen, [H][H] -> CC(C)(C)c1cccc(S(=O)(=O)NCN)c1 + 2 water, O | -103.7 |
| CC(C)(C)c1cccc(S(=O)(=O)NC[N+](=O)[O-])c1 + chlorine, ClCl -> CC(C)(C)c1cccc(S(=O)(=O)NC(Cl)[N+](=O)[O-])c1 + hydrogen chloride, Cl | -23.4 |
| N#CCC1=NOCC1 + hydrogen, [H][H] -> N#CCC1CCON1 | -14.0 |
| N#CCC1=NOCC1 + chlorine, ClCl -> N#CCC1=NOC(Cl)C1 + hydrogen chloride, Cl | -31.9 |
| N#CCC1=NOCC1 + methane, C -> hydrogen cyanide, C#N + CCC1=NOCC1 | 7.0 |
| N#CCC1=NOCC1 + methane, C -> acetonitrile, CC#N + CC1=NOCC1 | -1.4 |
| CC(=O)C1CCC(=O)C(C)C1 + methylamine, CN -> CN=C1CCC(C(C)=O)CC1C + water, O | -0.1 |
| CC(=O)C1CCC(=O)C(C)C1 + methanol, CO -> COC1(O)CCC(C(C)=O)CC1C | -10.3 |
| CC(=O)C1CCC(=O)C(C)C1 + chlorine, ClCl -> CC(=O)C1CC(C)C(=O)C(Cl)C1 + hydrogen chloride, Cl | -29.1 |
| CC(=O)C1CCC(=O)C(C)C1 + hydrogen, [H][H] -> CC1CC(C(C)O)CCC1=O | -14.1 |